Calculated conformers of CCN1CC[C@@H](Cl)C1 (isolated molecules, atoms numbered as in the SMILES, hydrogens last, ±0.4 kJ/mol)

conformer,shape,ΔE (kJ/mol)
1,C1-C2-N3-C4 67°,0.00
2,C1-C2-N3-C4 176°,0.01
3,C1-C2-N3-C4 -175°,1.92
4,C1-C2-N3-C4 -67°,2.07
5,C1-C2-N3-C4 -65°,7.59